Electron affinities of radicals (calculated, isolated molecules, 298.15 K, from a machine-learned potential, ±1.8 kJ/mol)

radical: anion | electron affinity (kJ/mol)
O=C=CC[S]: O=C=CC[S-] | 222.4
[C]#CCC(=N)Br: [C-]#CCC(=N)Br | 345.3
[C]#CCC(=N)CC: [C-]#CCC(=N)CC | 307.0
[C]#CCC(=N)CCC: [C-]#CCC(=N)CCC | 304.7
[C]#CCC(=N)O: [C-]#CCC(=N)O | 343.6
C#CCC(=N)[O]: C#CCC(=N)[O-] | 293.9
[C]#CCC(=N)S: [C-]#CCC(=N)S | 335.2
C#CCC(=N)[S]: C#CCC(=N)[S-] | 280.7